A relaxed molecule: calculated positions (bohr); atoms in no particular order

18
C6H10O2
H 1.150 -1.604 4.460
O 1.674 3.149 1.718
C -0.732 -1.071 3.823
H -3.468 0.514 -1.933
H -4.030 1.900 1.065
H 3.498 -2.339 -2.266
C -3.432 0.183 0.095
C 1.018 1.501 0.271
C 3.328 -0.651 -3.411
H -4.782 -1.308 0.532
C -0.788 -0.591 0.994
C 1.999 1.560 -2.385
H -2.040 -2.583 4.310
H 4.785 -0.352 -4.814
O 0.830 -0.059 -4.200
H 2.525 3.418 -3.064
H -1.280 0.627 4.846
H -0.249 -2.294 -0.040

Bonds of each atom but hydrogen, with their lengths:
O2: C8 2.289
C3: H1 2.057, C11 2.870, H13 2.058, H17 2.057
C7: H4 2.055, H5 2.061, H10 2.058, C11 2.898
C8: O2 2.289, C11 2.857, C12 2.832
C9: H6 2.047, C12 2.776, H14 2.045, O15 2.686
C11: C3 2.870, C7 2.898, C8 2.857, H18 2.064
C12: C8 2.832, C9 2.776, O15 2.699, H16 2.047
O15: C9 2.686, C12 2.699

Double bond: O2=C8

SMILES: CC(C)C(=O)[C@H]1CO1

Atoms in the order of the SMILES: C7, C11, C3, C8, O2, C12, C9, O15